Conformers of COC(=O)c1cccc2cc(C(=O)O)ccc12 (calculated, gas phase, atoms numbered as in the SMILES, hydrogens last, ±0.004 eV):

conformer,shape,relative energy (eV)
1,C1-O2-C3-O4 -2°; O2-C3-C5-C6 -23°; C10-C11-C12-O13 179°; C11-C12-O14-H25 180°,0.000
2,C1-O2-C3-O4 -1°; O2-C3-C5-C6 -22°; C10-C11-C12-O13 0°; C11-C12-O14-H25 -180°,0.003
3,C1-O2-C3-O4 -1°; O2-C3-C5-C6 150°; C10-C11-C12-O13 180°; C11-C12-O14-H25 -180°,0.048
4,C1-O2-C3-O4 0°; O2-C3-C5-C6 150°; C10-C11-C12-O13 0°; C11-C12-O14-H25 180°,0.055
5,C1-O2-C3-O4 -2°; O2-C3-C5-C6 -21°; C10-C11-C12-O13 18°; C11-C12-O14-H25 6°,0.256